A relaxed molecule: calculated positions (Å); atoms in the order of the SMILES, hydrogens last

atom  x (Å)   y (Å)   z (Å)
C1    -0.151  -0.849  1.243
O2    -1.000  -0.137  0.348
C3    -0.447  0.083   -0.889
N4    0.605   1.174   -0.803
O5    1.759   0.816   -0.603
O6    0.222   2.328   -0.889
H7    -0.740  -1.029  2.136
H8    0.155   -1.799  0.802
H9    0.735   -0.268  1.497
H10   0.076   -0.786  -1.290
H11   -1.215  0.465   -1.551

SMILES: COC[N+](=O)[O-]